**Geometry (computed, gas phase, Å, at the energy minimum)**

41
C15H19N3O3Si
H -2.2201 -4.5351 -0.4712
C -2.0171 -3.4720 -0.4307
C 2.2183 -2.6672 -3.8193
H 3.0955 0.9777 1.9162
H -1.9709 -3.1251 0.5977
C 1.8056 2.1823 3.1632
C 0.9850 -1.9387 -1.8613
H -1.5936 1.3727 -0.9507
H 2.2690 -3.2665 -4.7166
H 4.1689 -1.8003 -4.0635
O -0.7382 -3.3066 -1.0646
C 1.0912 1.1787 1.3624
C -2.3717 3.6049 2.3031
O 3.3168 -0.1574 0.2735
H -1.8518 4.4966 1.9523
N 2.1961 1.3757 2.1385
H -3.7830 0.7069 1.7078
N 1.1144 0.3775 0.2226
H -2.6521 0.4210 3.0350
C 2.2055 -0.2683 -0.2395
H -1.2306 3.0943 -0.7673
O -0.9499 -1.1203 -0.6805
H 0.2236 0.1743 -0.2142
C 3.2004 -1.1000 -2.2897
C -1.8686 2.2824 -0.4157
H -2.8972 2.5206 -0.6939
H 0.2733 -3.3769 -3.2740
H 4.0339 -0.4944 -1.9674
C 0.0477 1.8760 1.9325
C 1.0924 -2.7237 -3.0140
C -0.3094 -2.0480 -1.1287
H -2.7761 -2.9091 -0.9666
C 2.0574 -1.1081 -1.4855
H 2.4892 2.5043 3.9293
Si -1.7378 2.0822 1.4411
H -2.3638 -0.3115 1.4506
C 3.2784 -1.8479 -3.4536
H -2.2021 3.5280 3.3766
N 0.5393 2.5008 3.0813
H -3.4402 3.7374 2.1258
C -2.7278 0.5827 1.9590

Structure: COC(=O)c1ccccc1C(=O)Nc1[nH]cnc1[Si](C)(C)C

28
C13H13FO
C 1.4418 -1.6875 0.8399
H -0.3915 -0.3192 2.0178
C 0.5443 -0.8218 -1.2063
H 1.1960 1.9424 1.2069
C -2.9779 0.4304 0.7818
H 3.2015 -2.9324 0.6355
H 1.4083 -1.7746 1.9181
C -2.0616 1.5958 0.5261
C -0.6190 -0.2282 0.9497
F 3.4474 -2.8344 -1.9317
C 0.7654 2.7570 -0.7738
H 1.6021 -1.3876 -3.0048
H -3.4091 0.5063 1.7838
H -3.8116 0.3773 0.0818
C -2.0339 -0.7771 0.6618
C 0.3937 2.1292 0.4987
H 1.8000 3.0126 -0.9641
C 0.4778 -0.9254 0.1851
O 0.1344 3.5118 0.2616
H -2.3968 2.6102 0.3640
H -2.0537 -1.1491 -0.3630
C 2.4500 -2.3400 0.1353
C 2.4776 -2.2130 -1.2392
H -0.1931 -0.2268 -1.7305
C -0.7776 1.2411 0.6155
H -2.2982 -1.6038 1.3188
H 0.1428 2.5692 -1.6395
C 1.5411 -1.4626 -1.9293

Structure: Fc1ccc([C@@H]2CCC=C2[C@H]2CO2)cc1

11
C3H2F3N3
C -0.5388 0.6959 1.3375
F -1.6233 1.4286 1.0374
H 0.2315 1.3166 1.7833
C -0.5567 -0.7378 -0.7397
N 1.2779 0.3665 -0.2335
N -0.0055 0.1049 0.1564
F -1.7837 -1.1506 -0.6044
H 2.2881 -0.3655 -1.9076
N 0.2624 -1.0526 -1.6909
C 1.3802 -0.3458 -1.3327
F -0.9321 -0.2601 2.1944

Structure: Fc1ncnn1C(F)F

46
C16H22F3N3O2
H 2.6497 3.4997 0.4855
C -0.6729 0.9922 1.4468
N 1.7789 1.2431 -0.1203
O 1.7674 2.9457 3.6255
H 0.4225 1.5075 3.9191
H -2.5248 0.8747 -0.3700
H 1.5431 2.0345 -0.7095
H -0.1273 -1.9450 -1.2813
H -2.6558 -3.1099 -2.4872
C -1.6875 0.2290 -0.6149
C 0.8099 0.1977 -0.3516
C -0.8736 -4.3170 -2.4629
N -1.4550 4.0441 3.8815
H -0.0152 -4.4916 -1.8109
H -2.0445 -3.4193 -0.8685
H 2.2043 0.8635 1.8641
C 2.7089 2.9069 1.4017
C 2.2829 3.7703 2.5862
H 0.3218 -4.6729 -4.2372
F -1.2787 0.1034 3.5625
C 0.4036 2.0389 1.7953
H 3.7408 2.5789 1.5086
C -0.5844 3.3170 3.6562
H -1.6586 1.4501 1.5644
H -1.2152 -3.8415 -4.5370
F -1.4265 -1.2161 1.8724
F 0.5075 -0.7086 2.6638
H -1.3392 -1.5305 -4.0397
H 0.7692 -0.0111 -1.4156
C -0.4792 -1.6468 -3.3644
C -0.9922 -1.8648 -1.9413
C 1.8005 1.6822 1.2670
C -0.7125 -0.2205 2.3900
H 1.5290 4.5086 2.2959
C -1.8909 -0.7457 -1.5128
H 0.1239 -0.7420 -3.4321
C 0.5138 2.3914 3.2951
O 0.3425 -2.7072 -3.8077
H 3.1222 4.3056 3.0196
C -1.7406 -3.2005 -1.8927
N -0.5282 0.5965 0.0693
C -0.3697 -3.9323 -3.8417
H -2.8753 -0.7429 -1.9684
H 1.1546 -0.7014 0.1676
H -1.4359 -5.2502 -2.5259
H 0.0867 2.9360 1.2553

Structure: N#C[C@@H]1OCC[C@@H]2NCN(/C=C\[C@H]3CCCOC3)[C@@H](C(F)(F)F)[C@H]21

46
C16H22F3N3O2
F -2.7086 1.4858 -1.7413
C 0.5530 -1.2080 -1.4443
C 0.4808 1.1396 -0.9125
F -3.8407 -0.2117 -1.0414
H -0.2820 -1.4611 1.5423
H 3.9630 1.8544 1.7622
C -2.6643 0.1647 -1.5669
H 1.5279 1.5821 2.0449
C -3.3007 -3.4996 -0.3996
H -1.2286 -5.2996 0.0128
O -1.1272 -3.7187 -1.3149
C 1.9546 2.5814 2.1512
H 2.2552 3.2036 -1.6206
C -1.6687 -1.6564 -0.0620
H 1.3893 4.6186 1.7736
N 0.8320 -1.8841 -0.1934
H 3.7616 3.6044 1.5718
C 0.8823 3.4358 0.0434
N -0.2431 0.0048 -1.2958
H 1.4938 -0.9401 -1.9180
C 1.0016 3.6170 1.5654
C 0.0313 2.2419 -0.2997
H -2.4758 -2.4119 -1.9683
H 0.0260 -1.8930 -2.1019
N -4.1711 -4.0644 0.1110
H 0.3789 -4.7494 -0.5031
H 1.5251 1.0750 -1.1893
H -2.4265 -1.5672 0.7156
H -1.0146 2.3382 -0.0337
H 1.5098 -1.3411 0.3242
H 0.3528 -3.8437 1.6494
H -1.6034 0.4373 0.2111
C -0.5079 -3.5376 1.0562
H 0.3875 4.3240 -0.3637
H 0.0174 3.5491 2.0312
F -2.5767 -0.3877 -2.7809
H 2.1184 2.7631 3.2147
C -0.3666 -2.0781 0.6441
C 2.2849 3.4088 -0.5519
C -2.1452 -2.8014 -1.0100
C -1.5165 -0.2349 -0.6480
O 3.1106 2.4100 0.0247
C 3.2819 2.6287 1.4153
H 2.7514 4.3912 -0.4031
H -1.3967 -3.6458 1.6819
C -0.6059 -4.4240 -0.1831

Structure: N#C[C@@H]1OCC[C@H]2NCN(/C=C/[C@H]3CCCOC3)[C@@H](C(F)(F)F)[C@@H]12

49
C16H26N2O3SSi
C -3.6335 -0.9329 1.1774
H 0.0464 -1.2806 4.0892
H -1.6157 2.6342 2.0843
C 3.0768 -2.2811 -2.5578
H 2.0674 -1.5502 2.9452
H 0.2270 0.1737 -1.4268
C 1.6531 -0.7165 1.0290
H 2.6788 -1.0157 0.8085
S 3.7624 0.1374 -2.3242
C 1.4423 -0.7464 2.5527
O -0.5003 2.3544 0.3297
O 1.4172 1.8484 -1.6683
C -1.0133 0.0927 2.8429
N 1.9794 -1.6759 -1.9960
C -1.0832 0.5998 1.4059
H -2.5795 2.1787 0.6468
C 0.0091 -1.0315 3.0265
H -0.7276 0.9330 3.4869
H -3.2176 1.1621 -1.1686
C 0.7184 2.1581 -2.7844
H -3.4545 -1.6023 2.0199
H -1.7508 0.6313 -1.9851
H -1.9869 -0.2505 3.1974
H -2.0602 -2.7534 -0.7919
H 2.2834 1.2691 0.4940
C -1.6352 2.0333 1.1677
C -2.5755 0.3014 -1.3556
H -4.3532 -1.4196 0.5166
O 0.0615 1.3731 -3.4216
N 0.9105 3.4688 -3.0953
H 5.0813 -1.7111 -3.2559
H 0.2738 3.8402 -3.7751
C 1.4023 0.6370 0.3439
H -0.4335 -2.0997 -0.9197
H -0.9947 -2.7948 0.6053
H -0.3429 -1.9319 2.5171
C 4.1365 -1.4629 -2.8049
H -4.1018 -0.0256 1.5643
H 0.6186 1.7554 1.9487
H 1.8167 0.1723 3.0133
H -3.1600 -0.4160 -1.9371
C -1.2918 -2.1924 -0.2531
C 0.2277 1.3133 1.0205
C 1.2238 0.5220 -1.1667
H 1.1939 4.0760 -2.3485
H 1.0199 -1.4776 0.5742
C 2.2036 -0.4070 -1.8174
H 3.0414 -3.3354 -2.7800
Si -2.0614 -0.5548 0.2263

Structure: C[Si](C)(C)[C@@]12CCCC[C@@H]([C@@H](OC(N)=O)c3nccs3)[C@H]1OC2